Conformers, computed (isolated molecules, atoms numbered as in the SMILES, hydrogens last, from a machine-learned potential, ±0.4 kJ/mol):

**OCC/C(=N\c1ccccc1OC(F)(F)F)n1nc2c(n1)CC2**

| conformer | shape | relative energy (kJ/mol) |
| --- | --- | --- |
| 1 | H24-O1-C2-C3 -56°; O1-C2-C3-C4 110°; C2-C3-C4-N5 117°; C4-N5-C6-C7 118°; C10-C11-O12-C13 84°; hydrogen bond O1-H···N18 2.05 Å | 0.00 |
| 2 | H24-O1-C2-C3 51°; O1-C2-C3-C4 39°; C2-C3-C4-N5 -122°; C4-N5-C6-C7 -104°; C10-C11-O12-C13 -85° | 3.84 |
| 3 | H24-O1-C2-C3 -58°; O1-C2-C3-C4 -56°; C2-C3-C4-N5 101°; C4-N5-C6-C7 -107°; C10-C11-O12-C13 35° | 5.29 |
| 4 | H24-O1-C2-C3 71°; O1-C2-C3-C4 -177°; C2-C3-C4-N5 -103°; C4-N5-C6-C7 -99°; C10-C11-O12-C13 -83° | 5.90 |
| 5 | H24-O1-C2-C3 42°; O1-C2-C3-C4 -94°; C2-C3-C4-N5 -99°; C4-N5-C6-C7 110°; C10-C11-O12-C13 8°; hydrogen bond O1-H···N18 1.96 Å | 6.51 |

**OCC[C@@H](/C(=N/OC(F)(F)F)B(O)O)c1nc(Cl)no1**

| conformer | shape | relative energy (kJ/mol) |
| --- | --- | --- |
| 1 | H21-O1-C2-C3 170°; O1-C2-C3-C4 -76°; C2-C3-C4-C5 48°; C3-C4-C5-N6 -115°; C5-N6-O7-C8 -178°; hydrogen bond O13-H···O7 1.96 Å | 0.00 |
| 2 | H21-O1-C2-C3 165°; O1-C2-C3-C4 -73°; C2-C3-C4-C5 -74°; C3-C4-C5-N6 0°; C5-N6-O7-C8 -177°; hydrogen bond O13-H···O7 1.98 Å | 8.10 |
| 3 | H21-O1-C2-C3 69°; O1-C2-C3-C4 -177°; C2-C3-C4-C5 -72°; C3-C4-C5-N6 1°; C5-N6-O7-C8 -178°; hydrogen bond O14-H···O7 1.99 Å | 14.31 |

**OCC[C@@H](/C(=N\OC(F)(F)F)B(O)O)c1nc(Cl)no1**

| conformer | shape | relative energy (kJ/mol) |
| --- | --- | --- |
| 1 | H21-O1-C2-C3 168°; O1-C2-C3-C4 -76°; C2-C3-C4-C5 52°; C3-C4-C5-N6 -117°; C5-N6-O7-C8 178° | 0.00 |
| 2 | H21-O1-C2-C3 -165°; O1-C2-C3-C4 76°; C2-C3-C4-C5 -57°; C3-C4-C5-N6 96°; C5-N6-O7-C8 -178° | 3.56 |
| 3 | H21-O1-C2-C3 178°; O1-C2-C3-C4 176°; C2-C3-C4-C5 59°; C3-C4-C5-N6 74°; C5-N6-O7-C8 178° | 8.56 |
| 4 | H21-O1-C2-C3 -177°; O1-C2-C3-C4 56°; C2-C3-C4-C5 145°; C3-C4-C5-N6 71°; C5-N6-O7-C8 179° | 10.95 |
| 5 | H21-O1-C2-C3 -87°; O1-C2-C3-C4 64°; C2-C3-C4-C5 67°; C3-C4-C5-N6 -97°; C5-N6-O7-C8 -177°; hydrogen bond O1-H···O7 2.20 Å | 20.60 |